## Isomers (calculated, gas phase, 298.15 K)

### C16H26N2O4S (±0.3 kcal/mol)

isomer,relative enthalpy (kcal/mol)
C#C[C@H]1CC[C@H](S(C)(=O)=O)[C@@H](NC(=O)[C@H]2CCOCCCN2)C1,4.8
C#C[C@H]1CC[C@H](S(C)(=O)=O)[C@H](NC(=O)[C@@H]2CCOCCCN2)C1,4.5
C#C[C@H]1CC[C@H](S(C)(=O)=O)[C@@H](NC(=O)[C@@H]2CCOCCCN2)C1,3.8
C#C[C@H]1CC[C@H](S(C)(=O)=O)[C@H](NC(=O)[C@H]2CCOCCCN2)C1,0.0

### C8H12O3 (±0.2 kcal/mol)

isomer,relative enthalpy (kcal/mol)
CC(C)[C@H]1C[C@@H](C=O)C(=O)O1,0.1
CC(C)[C@H]1C[C@H](C=O)C(=O)O1,0.0

### C4H4F3NO (±0.4 kcal/mol)

isomer,relative enthalpy (kcal/mol)
FC(F)(F)C1=NOCC1,34.2
O=C1N[C@H](F)[C@H]1C(F)F,4.1
C=NC(=O)CC(F)(F)F,3.5
CC(=O)/N=C/C(F)(F)F,3.3
C[C@H](C#N)OC(F)(F)F,0.0

### C6H9NO (±0.4 kcal/mol)

isomer,relative enthalpy (kcal/mol)
C=CC/C(C=C)=N\O,41.4
C=CC(C=C)OC=N,20.6
C=CC/N=C/CC=O,17.3
CC(=O)C/C=C/C=N,1.4
C=CC(=N)CC(C)=O,0.0

### C7H7F3 (±0.2 kcal/mol)

isomer,relative enthalpy (kcal/mol)
CC#C/C=C(/C)C(F)(F)F,3.4
CC#C/C=C(\C)C(F)(F)F,0.0

### C9H9NO3S (±0.2 kcal/mol)

isomer,relative enthalpy (kcal/mol)
CC(=O)O[C@H]1C(=O)N[C@@H]1c1cccs1,0.9
CC(=O)O[C@H]1C(=O)N[C@H]1c1cccs1,0.0

### C15H22N3O2P (±0.3 kcal/mol)

isomer,relative enthalpy (kcal/mol)
C[C@H](CCc1cc2c(n1P(C)C)[C@@H](NO)C2)c1ncco1,0.5
C[C@H](CCc1cc2c(n1P(C)C)[C@H](NO)C2)c1ncco1,0.0

### C6H9NO (±0.4 kcal/mol)

isomer,relative enthalpy (kcal/mol)
C=C=CCNC(C)=O,20.0
C[C@H](C=O)CCC#N,0.0